Tautomers (calculated, gas phase, 298.15 K, from a machine-learned potential, ±0.03 eV):

{"tautomer_a": "O=CCNC(=O)c1cccc([N+](=O)[O-])c1", "tautomer_b": "O=CCN=C(O)c1cccc([N+](=O)[O-])c1", "delta_h_a_to_b_ev": 0.600, "delta_g_a_to_b_ev": 0.629, "b_at_equilibrium": "<1"}
{"tautomer_a": "O=CCNC(=O)c1cccc([N+](=O)[O-])c1", "tautomer_b": "O=C(NC=CO)c1cccc([N+](=O)[O-])c1", "delta_h_a_to_b_ev": 0.439, "delta_g_a_to_b_ev": 0.425, "b_at_equilibrium": "<1"}
{"tautomer_a": "O=CCNC(=O)c1cccc([N+](=O)[O-])c1", "tautomer_b": "O=[N+]([O-])c1cccc(C(O)=NC=CO)c1", "delta_h_a_to_b_ev": 0.663, "delta_g_a_to_b_ev": 0.679, "b_at_equilibrium": "<1"}